Computed conformers (gas phase, atoms numbered as in the SMILES, hydrogens last, machine-learned potential, ±0.1 kcal/mol):

**COC[C@@H]1CCC=C[C@@H]1c1ccc(Cl)cc1**

| conformer | shape | energy above the lowest (kcal/mol) |
| --- | --- | --- |
| 1 | C1-O2-C3-C4 -175°; O2-C3-C4-C5 -177°; C8-C9-C10-C11 141° | 0.00 |
| 2 | C1-O2-C3-C4 177°; O2-C3-C4-C5 -66°; C8-C9-C10-C11 140° | 1.35 |
| 3 | C1-O2-C3-C4 -179°; O2-C3-C4-C5 -52°; C8-C9-C10-C11 152° | 1.91 |
| 4 | C1-O2-C3-C4 -71°; O2-C3-C4-C5 -47°; C8-C9-C10-C11 -30° | 2.94 |

**COC[C@@H]1CCC=C[C@H]1c1ccc(Cl)cc1**

| conformer | shape | energy above the lowest (kcal/mol) |
| --- | --- | --- |
| 1 | C1-O2-C3-C4 -180°; O2-C3-C4-C5 65°; C8-C9-C10-C11 48° | 0.00 |
| 2 | C1-O2-C3-C4 -178°; O2-C3-C4-C5 -63°; C8-C9-C10-C11 55° | 0.81 |
| 3 | C1-O2-C3-C4 -177°; O2-C3-C4-C5 -170°; C8-C9-C10-C11 29° | 1.11 |
| 4 | C1-O2-C3-C4 -179°; O2-C3-C4-C5 -54°; C8-C9-C10-C11 -152° | 1.55 |

**COc1ccc([C@@H]2C=CCC[C@@H]2C#N)cc1**

| conformer | shape | energy above the lowest (kcal/mol) |
| --- | --- | --- |
| 1 | C1-O2-C3-C4 1°; C5-C6-C7-C8 38° | 0.00 |
| 2 | C1-O2-C3-C4 180°; C5-C6-C7-C8 32° | 0.04 |
| 3 | C1-O2-C3-C4 2°; C5-C6-C7-C8 33° | 0.21 |
| 4 | C1-O2-C3-C4 0°; C5-C6-C7-C8 -141° | 0.24 |

**COc1ccc([C@@H]2C=CCC[C@@H]2C=O)cc1**

| conformer | shape | energy above the lowest (kcal/mol) |
| --- | --- | --- |
| 1 | C1-O2-C3-C4 -180°; C5-C6-C7-C8 37°; C11-C12-C13-O14 142° | 0.00 |
| 2 | C1-O2-C3-C4 -179°; C5-C6-C7-C8 -146°; C11-C12-C13-O14 141° | 0.07 |
| 3 | C1-O2-C3-C4 -179°; C5-C6-C7-C8 -154°; C11-C12-C13-O14 13° | 0.52 |
| 4 | C1-O2-C3-C4 0°; C5-C6-C7-C8 -149°; C11-C12-C13-O14 12° | 0.65 |
| 5 | C1-O2-C3-C4 1°; C5-C6-C7-C8 31°; C11-C12-C13-O14 91° | 1.19 |

**COc1ccc([C@@H]2C=CCC[C@H]2F)cc1**

| conformer | shape | energy above the lowest (kcal/mol) |
| --- | --- | --- |
| 1 | C1-O2-C3-C4 0°; C5-C6-C7-C8 30° | 0.00 |
| 2 | C1-O2-C3-C4 0°; C5-C6-C7-C8 -136° | 0.20 |
| 3 | C1-O2-C3-C4 2°; C5-C6-C7-C8 44° | 0.33 |

**COc1ccc([C@@H]2C=CCC[C@@H]2N(C)C)cc1**

| conformer | shape | energy above the lowest (kcal/mol) |
| --- | --- | --- |
| 1 | C1-O2-C3-C4 180°; C5-C6-C7-C8 -144°; C11-C12-N13-C14 87° | 0.00 |
| 2 | C1-O2-C3-C4 -179°; C5-C6-C7-C8 38°; C11-C12-N13-C14 88° | 0.03 |
| 3 | C1-O2-C3-C4 -179°; C5-C6-C7-C8 49°; C11-C12-N13-C14 -55° | 1.20 |
| 4 | C1-O2-C3-C4 -179°; C5-C6-C7-C8 -146°; C11-C12-N13-C14 39° | 1.30 |